Enthalpies of isomers, calculated (isolated molecules, 298.15 K, from a machine-learned potential, ±0.2 kcal/mol)

C8H10O2S

isomer                   enthalpy above the lowest of these (kcal/mol)
C=C/C=C(/CC(C)=O)C(=O)S  3.5
C=C/C=C(\CC(C)=O)C(=O)S  0.0

C7H10F2N2S

isomer                                   enthalpy above the lowest of these (kcal/mol)
FC(F)[C@@H]1C[C@@]23NCN[C@@H]2S[C@H]13   41.3
FC(F)[C@@H]1C[C@@]23NCN[C@H]2S[C@@H]13   29.4
FC(F)[C@@H]1C[C@@]23NCN[C@@H]2S[C@@H]13  0.0

C13H13NO

isomer                      enthalpy above the lowest of these (kcal/mol)
C=C(/C=C\c1ccc(C#N)cc1)CCO  4.9
C=C(/C=C/c1ccc(C#N)cc1)CCO  0.0

C14H15N3O

isomer                                     enthalpy above the lowest of these (kcal/mol)
C#C[C@@H]1CC[C@@H]1/N=C\c1cccc(NC(C)=O)n1  6.9
C#C[C@@H]1CC[C@H]1/N=C\c1cccc(NC(C)=O)n1   3.9
C#C[C@@H]1CC[C@@H]1/N=C/c1cccc(NC(C)=O)n1  1.5
C#C[C@@H]1CC[C@H]1/N=C/c1cccc(NC(C)=O)n1   0.0